## Molecules in contact (calculated, gas phase, best geometry found, against the relaxed molecules far apart, ±0.1 kcal/mol)

pair                                energy gained on contact (kcal/mol)
Cl[C@@H]1CS1 with formamide (NC=O)  6.0
CCCCCCl with acetonitrile (CC#N)    4.4
NC(N)=S with dimethyl ether (COC)   9.0

13
Cl[C@@H]1CS1 and NC=O, energy gained on contact 6.0 kcal/mol
Cl -0.5871 1.4162 1.2554
C -1.3495 0.4948 -0.0459
C -2.4259 1.1565 -0.8055
S -2.9604 -0.2245 0.2497
H -0.6151 -0.1203 -0.5479
H -2.4722 0.9804 -1.8707
H -2.7370 2.1338 -0.4664
N 2.2239 -0.6632 0.9916
C 2.1539 -1.2748 -0.2077
O 1.2555 -1.1229 -1.0117
H 1.5064 -0.0091 1.2611
H 3.0049 -0.8215 1.5980
H 3.0025 -1.9453 -0.4000

23
CCCCCCl and CC#N, energy gained on contact 4.4 kcal/mol
C -2.6190 -0.7034 -0.4088
C -1.7905 -1.2693 -1.5549
C -0.3839 -0.6835 -1.6290
C 0.4661 -0.9987 -0.4033
C 1.8650 -0.4569 -0.5808
Cl 2.8565 -0.7075 0.8968
H -3.6421 -1.0750 -0.4447
H -2.2034 -0.9777 0.5599
H -2.6507 0.3856 -0.4578
H -2.3008 -1.0708 -2.4991
H -1.7245 -2.3563 -1.4617
H 0.1176 -1.0649 -2.5227
H -0.4506 0.4020 -1.7384
H 0.5098 -2.0771 -0.2355
H 0.0269 -0.5449 0.4837
H 2.3965 -0.9567 -1.3859
H 1.8517 0.6139 -0.7597
C 1.5388 2.2596 2.7806
C 0.7737 2.2583 1.5397
N 0.1726 2.2489 0.5526
H 0.8761 2.0743 3.6213
H 2.2912 1.4768 2.7343
H 2.0228 3.2233 2.9134

17
NC(N)=S and COC, energy gained on contact 9.0 kcal/mol
N -1.1268 -1.3068 -1.1744
C 0.0143 -1.8332 -1.6730
N 1.1389 -1.1752 -1.3278
S 0.0292 -3.2029 -2.6193
H -1.1188 -0.4086 -0.7196
H -1.9857 -1.7022 -1.5036
H 2.0082 -1.5489 -1.6529
H 1.1065 -0.3583 -0.7395
C 0.0224 2.2715 0.6411
O 0.0127 0.8602 0.5436
C -0.0349 0.2481 1.8205
H 0.0675 2.6674 -0.3687
H -0.8842 2.6314 1.1331
H 0.8924 2.6142 1.2061
H -0.0362 -0.8268 1.6632
H -0.9418 0.5399 2.3552
H 0.8362 0.5302 2.4161